## Computed bond dissociation enthalpies of COC(=O)CS(=O)(=O)NCC(C)(C)C (gas phase, 298.15 K, ±2 kJ/mol)

| bond | radicals formed | bond dissociation enthalpy (kJ/mol) |
| --- | --- | --- |
| C-S | [CH2]C(=O)OC + CC(C)(C)CN[S](=O)=O | 289 |
| N-S | COC(=O)C[S](=O)=O + CC(C)(C)C[NH] | 326 |
| C-C | [CH2]NS(=O)(=O)CC(=O)OC + C[C](C)C | 350 |
| C-C | COC(=O)CS(=O)(=O)NC[C](C)C + [CH3] | 370 |
| C-O | [CH3] + CC(C)(C)CNS(=O)(=O)CC([O])=O | 379 |
| C-N | COC(=O)CS([NH])(=O)=O + [CH2]C(C)(C)C | 391 |
| C-C | CO[C]=O + [CH2]S(=O)(=O)NCC(C)(C)C | 394 |
| C-H | COC(=O)CS(=O)(=O)N[CH]C(C)(C)C + [H] | 400 |
| C-H | COC(=O)[CH]S(=O)(=O)NCC(C)(C)C + [H] | 413 |
| C-H | [CH2]OC(=O)CS(=O)(=O)NCC(C)(C)C + [H] | 420 |
| C-H | [CH2]C(C)(C)CNS(=O)(=O)CC(=O)OC + [H] | 427 |
| C-O | C[O] + CC(C)(C)CNS(=O)(=O)C[C]=O | 427 |
| N-H | COC(=O)CS(=O)(=O)[N]CC(C)(C)C + [H] | 430 |